**Isomers of C5H9N3O (computed, gas phase, 298.15 K, ±0.018 eV)**

isomer: ΔH relative to the lowest isomer listed (eV)
CN(C)c1nc(O)c[nH]1: 0.000
CN(C)c1coc(N)n1: 0.186
CC(C)(C)c1nnon1: 1.896
NCc1coc(CN)n1: 0.146
NCc1cc(CN)on1: 1.193
CN(C)c1nc(N)co1: 0.218